## Conformers (computed, gas phase, atoms numbered as in the SMILES, hydrogens last, ±0.4 kJ/mol)

### CC(=O)[C@@H]1NC[C@@H]2C[C@H](C#N)CC[C@@H]2[C@@H]1C(C)C

| conformer | shape | ΔE (kJ/mol) |
| --- | --- | --- |
| 1 | C1-C2-C4-N5 -46°; C14-C15-C16-C17 55° | 0.00 |
| 2 | C1-C2-C4-N5 -49°; C14-C15-C16-C17 177° | 3.29 |
| 3 | C1-C2-C4-N5 -141°; C14-C15-C16-C17 167° | 8.00 |
| 4 | C1-C2-C4-N5 45°; C14-C15-C16-C17 42° | 16.08 |
| 5 | C1-C2-C4-N5 -33°; C14-C15-C16-C17 62° | 19.88 |

### COCNc1cccnc1N

| conformer | shape | ΔE (kJ/mol) |
| --- | --- | --- |
| 1 | C1-O2-C3-N4 62°; O2-C3-N4-C5 58°; C3-N4-C5-C6 5°; N9-C10-N11-H21 11° | 0.00 |
| 2 | C1-O2-C3-N4 -179°; O2-C3-N4-C5 67°; C3-N4-C5-C6 1°; N9-C10-N11-H21 141° | 3.63 |
| 3 | C1-O2-C3-N4 -177°; O2-C3-N4-C5 68°; C3-N4-C5-C6 89°; N9-C10-N11-H21 -139°; hydrogen bond N11-H···O2 2.17 Å | 5.81 |
| 4 | C1-O2-C3-N4 67°; O2-C3-N4-C5 107°; C3-N4-C5-C6 130°; N9-C10-N11-H21 17°; hydrogen bond N11-H···O2 2.06 Å | 8.63 |
| 5 | C1-O2-C3-N4 73°; O2-C3-N4-C5 -178°; C3-N4-C5-C6 6°; N9-C10-N11-H21 142° | 9.92 |

### CS/C=C(/C)c1ccc([N+](=O)[O-])cc1

| conformer | shape | ΔE (kJ/mol) |
| --- | --- | --- |
| 1 | C1-S2-C3-C4 161°; C3-C4-C6-C7 40°; C8-C9-N10-O11 0° | 0.00 |
| 2 | C1-S2-C3-C4 38°; C3-C4-C6-C7 -133°; C8-C9-N10-O11 -1° | 7.17 |